Computed geometry (isolated molecules, Å, at the energy minimum):

C=C/C=C/CC(C)C, C8H14

Rotational constants (GHz): 5.834, 0.757, 0.713

22
C8H14
C 3.410 -2.117 -1.219
C 2.125 -2.103 -0.848
C 1.515 -1.027 -0.085
C 0.228 -1.014 0.285
C -0.427 0.082 1.061
C -1.578 0.760 0.308
C -2.289 1.748 1.222
C -1.079 1.456 -0.951
H 3.824 -2.937 -1.787
H 4.074 -1.303 -0.960
H 1.480 -2.931 -1.122
H 2.157 -0.197 0.194
H -0.403 -1.850 -0.006
H 0.318 0.837 1.328
H -0.820 -0.324 1.998
H -2.291 -0.017 0.016
H -1.600 2.534 1.538
H -3.127 2.225 0.714
H -2.670 1.257 2.118
H -1.903 1.926 -1.488
H -0.583 0.759 -1.626
H -0.360 2.236 -0.690

C=C/C=C\CC(C)C, C8H14

Rotational constants (GHz): 4.160, 0.924, 0.866

22
C8H14
C -3.167 -1.786 0.911
C -2.112 -1.208 0.322
C -0.858 -1.904 0.091
C 0.240 -1.394 -0.491
C 0.420 -0.009 -1.025
C 1.442 0.813 -0.229
C 0.956 1.067 1.191
C 1.728 2.128 -0.943
H -4.088 -1.247 1.075
H -3.125 -2.816 1.240
H -2.190 -0.175 0.006
H -0.825 -2.933 0.433
H 1.106 -2.042 -0.576
H 0.765 -0.077 -2.061
H -0.526 0.534 -1.045
H 2.371 0.236 -0.180
H 1.700 1.618 1.766
H 0.039 1.661 1.176
H 0.741 0.135 1.713
H 2.467 2.717 -0.401
H 2.102 1.958 -1.953
H 0.816 2.724 -1.018